Heats of reaction (computed, isolated molecules, 298.15 K, from a machine-learned potential, ±0.8 kcal/mol)

reaction: reaction enthalpy (kcal/mol)
- Cc1cccc(NC[N+](=O)[O-])c1 + nitric acid (O[N+](=O)[O-]) = Cc1cc(NC[N+](=O)[O-])cc([N+](=O)[O-])c1 + water (O): -30.3
- Cc1cccc(NC[N+](=O)[O-])c1 + chlorine (ClCl) = O=[N+]([O-])CNc1cccc(CCl)c1 + hydrogen chloride (Cl): -27.1
- Cc1cccc(NC[N+](=O)[O-])c1 + chlorine (ClCl) = Cc1cccc(NC[N+](=O)[O-])c1Cl + hydrogen chloride (Cl): -30.6
- Cc1cccc(NC[N+](=O)[O-])c1 + chlorine (ClCl) = Cc1cc(NC[N+](=O)[O-])ccc1Cl + hydrogen chloride (Cl): -29.6
- Cc1cccc(NC[N+](=O)[O-])c1 + chlorine (ClCl) = Cc1cccc(NC(Cl)[N+](=O)[O-])c1 + hydrogen chloride (Cl): -25.1
- Cc1cccc(NC[N+](=O)[O-])c1 + nitric acid (O[N+](=O)[O-]) = Cc1ccc([N+](=O)[O-])c(NC[N+](=O)[O-])c1 + water (O): -31.2
- Cc1cccc(NC[N+](=O)[O-])c1 + 3 hydrogen ([H][H]) = Cc1cccc(NCN)c1 + 2 water (O): -103.9
- C#CCNC(=O)OCC=C + 1,3-butadiene (C=CC=C) = C#CCNC(=O)OCC1CC=CCC1: -41.1
- C#CCNC(=O)OCC=C + water (O) = C#CCNC(=O)OCCCO: -9.9
- C#CCNC(=O)OCC=C + methane (C) = C#CCNC(=O)OCC + ethylene (C=C): 3.5
- C#CCNC(=O)OCC=C + hydrogen bromide (Br) = C#CCNC(=O)OCC(C)Br: -20.3
- C#CCNC(=O)OCC=C + hydrogen chloride (Cl) = C#CCNC(=O)OCCCCl: -16.0
- C#CCNC(=O)OCC=C + methane (C) = C#CCNC(=O)OC + propene (C=CC): 3.8
- C#CCNC(=O)OCC=C + hydrogen ([H][H]) = C=CCNC(=O)OCC=C: -42.4
- C#CCNC(=O)OCC=C + water (O) = C#CCNC(=O)O + allyl alcohol (C=CCO): 3.4
- CC(=O)NC=NC(=O)Cc1ccc(Cl)cc1 + nitric acid (O[N+](=O)[O-]) = CC(=O)NC=NC(=O)Cc1ccc(Cl)c([N+](=O)[O-])c1 + water (O): -23.5
- CC(=O)NC=NC(=O)Cc1ccc(Cl)cc1 + chlorine (ClCl) = O=C(Cc1ccc(Cl)cc1)N=CNC(=O)CCl + hydrogen chloride (Cl): -23.9
- CC(=O)NC=NC(=O)Cc1ccc(Cl)cc1 + chlorine (ClCl) = CC(=O)NC=NC(=O)Cc1ccc(Cl)cc1Cl + hydrogen chloride (Cl): -29.5
- CC(=O)NC=NC(=O)Cc1ccc(Cl)cc1 + chlorine (ClCl) = CC(=O)NC=NC(=O)C(Cl)c1ccc(Cl)cc1 + hydrogen chloride (Cl): -26.1
- CC(=O)NC=NC(=O)Cc1ccc(Cl)cc1 + chlorine (ClCl) = CC(=O)NC=NC(=O)Cc1ccc(Cl)c(Cl)c1 + hydrogen chloride (Cl): -27.3
- CC(=O)NC=NC(=O)Cc1ccc(Cl)cc1 + water (O) = acetic acid (CC(=O)O) + NC=NC(=O)Cc1ccc(Cl)cc1: -1.9
- CC(=O)NC=NC(=O)Cc1ccc(Cl)cc1 + methane (C) = CC(=O)NC=NC=O + CCc1ccc(Cl)cc1: 9.6
- CC(=O)NC=NC(=O)Cc1ccc(Cl)cc1 + methane (C) = ethane (CC) + O=CNC=NC(=O)Cc1ccc(Cl)cc1: 10.9